Reaction energies, computed (isolated molecules, 298.15 K, machine-learned potential, ±0.5 kcal/mol)

| reaction | type | reaction enthalpy (kcal/mol) |
| --- | --- | --- |
| O=C1CCCN1 + ClCl (chlorine) = O=C1NCCC1Cl + Cl (hydrogen chloride) | chlorination of a saturated carbon | -27.4 |
| O=C1CCCN1 + ClCl (chlorine) = O=C1CCC(Cl)N1 + Cl (hydrogen chloride) | chlorination of a saturated carbon | -33.4 |